# Computed conformers (isolated molecules, atoms numbered as in the SMILES, hydrogens last, machine-learned potential, ±0.1 kcal/mol)

## COC(=O)c1cc(C(=O)O)c(C#CC(C)(C)C)cc1O

conformer	shape	ΔE (kcal/mol)
1	C1-O2-C3-O4 0°; O2-C3-C5-C6 0°; C6-C7-C8-O9 179°; C7-C8-O10-H25 180°; C18-C19-O20-H36 180°; hydrogen bond O20-H···O4 1.74 Å	0.00
2	C1-O2-C3-O4 0°; O2-C3-C5-C6 0°; C6-C7-C8-O9 -1°; C7-C8-O10-H25 0°; C18-C19-O20-H36 -180°; hydrogen bond O20-H···O4 1.74 Å	0.37
3	C1-O2-C3-O4 0°; O2-C3-C5-C6 0°; C6-C7-C8-O9 1°; C7-C8-O10-H25 0°; C18-C19-O20-H36 -180°; hydrogen bond O20-H···O4 1.74 Å	0.40

## C(=C/c1cccc2ccccc12)/c1ccccc1

conformer	shape	ΔE (kcal/mol)
1	C1-C2-C3-C4 -53°; C2-C1-C13-C14 -36°	0.00
2	C1-C2-C3-C4 -56°; C2-C1-C13-C14 -35°	0.02
3	C1-C2-C3-C4 -123°; C2-C1-C13-C14 -152°	0.15